**Computed proton affinities (gas phase, 298.15 K, machine-learned potential, ±0.5 kcal/mol)**

**CCCC(=O)N(C)CC=O**

ion formed,atom,proton affinity (kcal/mol)
CCCC(=[OH+])N(C)CC=O,O,218.4

**O=C(Cc1ccc([N+](=O)[O-])cc1)OO**

ion formed,atom,proton affinity (kcal/mol)
O=[N+]([O-])c1ccc(CC(=[OH+])OO)cc1,O,185.4

**N#CCNCF**

ion formed,atom,proton affinity (kcal/mol)
N#CC[NH2+]CF,N,193.1
[NH+]#CCNCF,N,189.0

**NC(CCO)CC(F)(F)F**

ion formed,atom,proton affinity (kcal/mol)
[NH3+]C(CCO)CC(F)(F)F,N,225.2

**CC(=O)c1cccc(C=CCC(F)(F)F)c1**

ion formed,atom,proton affinity (kcal/mol)
CC(=[OH+])c1cccc(C=CCC(F)(F)F)c1,O,204.4

**O=CCCC(=O)c1ccc(F)cc1**

ion formed,atom,proton affinity (kcal/mol)
O=CCCC(=[OH+])c1ccc(F)cc1,O,212.5

**C=CCC=CC1CC1N**

ion formed,atom,proton affinity (kcal/mol)
C=CCC=CC1CC1[NH3+],N,222.2